Bond dissociation enthalpies (calculated, gas phase, 298.15 K, ±0.4 kcal/mol)

CC(=O)NC1C2C(C)C12

bond,radicals formed,bond dissociation enthalpy (kcal/mol)
C-C,methyl radical ([CH3]) + CC1C2C(N[C]=O)C12,85.8
C-N,acetyl radical (C[C]=O) + CC1C2C([NH])C12,91.5
C-N,CC([NH])=O + CC1C2[CH]C12,95.0
C-C,CC(=O)NC1C2[CH]C21 + methyl radical ([CH3]),90.7
C-H,[CH2]C(=O)NC1C2C(C)C12 + hydrogen atom ([H]),96.8
N-H,CC(=O)[N]C1C2C(C)C12 + hydrogen atom ([H]),101.9
C-H,CC(=O)N[C]1C2C(C)C12 + hydrogen atom ([H]),96.6
C-H,CC(=O)NC1[C]2C(C)C21 + hydrogen atom ([H]),110.1
C-H,C[C]1C2C(NC(C)=O)C12 + hydrogen atom ([H]),96.8
C-H,[CH2]C1C2C(NC(C)=O)C12 + hydrogen atom ([H]),97.4

CC(C)C1C2CC21

bond,radicals formed,bond dissociation enthalpy (kcal/mol)
C-C,methyl radical ([CH3]) + C[CH]C1C2CC12,86.3
C-C,isopropyl radical (C[CH]C) + [CH]1C2CC12,89.2
C-H,[CH2]C(C)C1C2CC21 + hydrogen atom ([H]),101.8
C-H,C[C](C)C1C2CC21 + hydrogen atom ([H]),95.2
C-H,CC(C)[C]1C2CC12 + hydrogen atom ([H]),99.2
C-H,CC(C)C1[C]2CC21 + hydrogen atom ([H]),113.0
C-H,CC(C)C1C2[CH]C21 + hydrogen atom ([H]),100.5

CC1C2C(C=O)C12

bond,radicals formed,bond dissociation enthalpy (kcal/mol)
C-C,methyl radical ([CH3]) + O=CC1C2[CH]C21,90.3
C-C,CC1C2[CH]C12 + formyl radical ([CH]=O),84.7
C-H,[CH2]C1C2C(C=O)C12 + hydrogen atom ([H]),98.1
C-H,C[C]1C2C(C=O)C12 + hydrogen atom ([H]),99.9
C-H,CC1[C]2C(C=O)C21 + hydrogen atom ([H]),114.2
C-H,CC1C2[C](C=O)C12 + hydrogen atom ([H]),92.9
C-H,CC1C2C([C]=O)C12 + hydrogen atom ([H]),89.1